# Conformers, computed (gas phase, atoms numbered as in the SMILES, hydrogens last, from a machine-learned potential, ±0.4 kJ/mol)

## CCC[C@H](O)[C@@H](O)S(C)(=O)=O

conformer	shape	energy above the lowest (kJ/mol)
1	C1-C2-C3-C4 -61°; C2-C3-C4-O5 -58°; C3-C4-O5-H20 173°; C3-C4-C6-O7 76°; C4-C6-O7-H22 29°; hydrogen bond O5-H···O11 2.06 Å; hydrogen bond O7-H···O5 2.06 Å	0.0
2	C1-C2-C3-C4 56°; C2-C3-C4-O5 -179°; C3-C4-O5-H20 171°; C3-C4-C6-O7 76°; C4-C6-O7-H22 28°; hydrogen bond O5-H···O10 2.07 Å; hydrogen bond O7-H···O5 2.05 Å	1.4
3	C1-C2-C3-C4 -176°; C2-C3-C4-O5 61°; C3-C4-O5-H20 167°; C3-C4-C6-O7 83°; C4-C6-O7-H22 25°; hydrogen bond O5-H···O11 2.11 Å; hydrogen bond O7-H···O5 2.02 Å	3.7
4	C1-C2-C3-C4 83°; C2-C3-C4-O5 -62°; C3-C4-O5-H20 173°; C3-C4-C6-O7 77°; C4-C6-O7-H22 29°; hydrogen bond O5-H···O11 2.05 Å; hydrogen bond O7-H···O5 2.06 Å	5.9
5	C1-C2-C3-C4 -72°; C2-C3-C4-O5 68°; C3-C4-O5-H20 166°; C3-C4-C6-O7 85°; C4-C6-O7-H22 26°; hydrogen bond O5-H···O11 2.11 Å; hydrogen bond O7-H···O5 2.02 Å	9.5

## CCC[C@H](O)CO

conformer	shape	energy above the lowest (kJ/mol)
1	C1-C2-C3-C4 -178°; C2-C3-C4-O5 -64°; C3-C4-O5-H16 72°; C3-C4-C6-O7 -179°; C4-C6-O7-H19 -50°	0.0
2	C1-C2-C3-C4 -62°; C2-C3-C4-O5 -57°; C3-C4-O5-H16 -163°; C3-C4-C6-O7 175°; C4-C6-O7-H19 74°; hydrogen bond O5-H···O7 2.26 Å	1.4
3	C1-C2-C3-C4 174°; C2-C3-C4-O5 -177°; C3-C4-O5-H16 65°; C3-C4-C6-O7 178°; C4-C6-O7-H19 -49°; hydrogen bond O7-H···O5 2.23 Å	2.3
4	C1-C2-C3-C4 -173°; C2-C3-C4-O5 61°; C3-C4-O5-H16 72°; C3-C4-C6-O7 -175°; C4-C6-O7-H19 -52°	4.4
5	C1-C2-C3-C4 59°; C2-C3-C4-O5 178°; C3-C4-O5-H16 66°; C3-C4-C6-O7 178°; C4-C6-O7-H19 -48°; hydrogen bond O7-H···O5 2.23 Å	4.6

## CN(C)[C@H](O)[C@H](O)CB(O)O

conformer	shape	energy above the lowest (kJ/mol)
1	C1-N2-C4-O5 51°; N2-C4-O5-H19 80°; N2-C4-C6-O7 -46°; C4-C6-O7-H21 30°; C4-C6-C8-B9 174°; hydrogen bond O7-H···N2 2.07 Å; hydrogen bond O10-H···O7 1.91 Å	0.0
2	C1-N2-C4-O5 -64°; N2-C4-O5-H19 -45°; N2-C4-C6-O7 179°; C4-C6-O7-H21 -44°; C4-C6-C8-B9 176°; hydrogen bond O7-H···O5 2.17 Å; hydrogen bond O11-H···O7 1.92 Å	6.8
3	C1-N2-C4-O5 34°; N2-C4-O5-H19 -84°; N2-C4-C6-O7 73°; C4-C6-O7-H21 154°; C4-C6-C8-B9 57°; hydrogen bond O5-H···O7 2.25 Å; hydrogen bond O10-H···O7 2.23 Å	12.4

## CN(C)[C@H](O)[C@@H](O)CB(O)O

conformer	shape	energy above the lowest (kJ/mol)
1	C1-N2-C4-O5 -69°; N2-C4-O5-H19 76°; N2-C4-C6-O7 -178°; C4-C6-O7-H21 -48°; C4-C6-C8-B9 -64°; hydrogen bond O7-H···O5 2.15 Å; hydrogen bond O10-H···O7 1.91 Å	0.0
2	C1-N2-C4-O5 59°; N2-C4-O5-H19 77°; N2-C4-C6-O7 -176°; C4-C6-O7-H21 -52°; C4-C6-C8-B9 -178°	15.2
3	C1-N2-C4-O5 -68°; N2-C4-O5-H19 65°; N2-C4-C6-O7 80°; C4-C6-O7-H21 45°; C4-C6-C8-B9 69°; hydrogen bond O7-H···O5 2.10 Å	25.0

## CN(C)[C@H](O)[C@H](O)CCC#N

conformer	shape	energy above the lowest (kJ/mol)
1	C1-N2-C4-O5 -76°; N2-C4-O5-H19 74°; N2-C4-C6-O7 -50°; C4-C6-O7-H21 34°; C4-C6-C8-C9 177°; hydrogen bond O7-H···N2 2.13 Å	0.0
2	C1-N2-C4-O5 -75°; N2-C4-O5-H19 78°; N2-C4-C6-O7 -46°; C4-C6-O7-H21 28°; C4-C6-C8-C9 179°; hydrogen bond O7-H···N2 2.09 Å	0.7
3	C1-N2-C4-O5 -74°; N2-C4-O5-H19 72°; N2-C4-C6-O7 -47°; C4-C6-O7-H21 29°; C4-C6-C8-C9 -82°; hydrogen bond O7-H···N2 2.09 Å	8.0
4	C1-N2-C4-O5 -76°; N2-C4-O5-H19 75°; N2-C4-C6-O7 -48°; C4-C6-O7-H21 30°; C4-C6-C8-C9 175°; hydrogen bond O7-H···N2 2.12 Å	11.8
5	C1-N2-C4-O5 -69°; N2-C4-O5-H19 -73°; N2-C4-C6-O7 -49°; C4-C6-O7-H21 27°; C4-C6-C8-C9 42°; hydrogen bond O7-H···N2 2.14 Å	14.8

## CN(C)[C@H](O)[C@@H](O)CCC#N

conformer	shape	energy above the lowest (kJ/mol)
1	C1-N2-C4-O5 -174°; N2-C4-O5-H19 -73°; N2-C4-C6-O7 59°; C4-C6-O7-H21 -47°; C4-C6-C8-C9 -180°; hydrogen bond O7-H···N2 2.27 Å	0.0
2	C1-N2-C4-O5 -68°; N2-C4-O5-H19 77°; N2-C4-C6-O7 -176°; C4-C6-O7-H21 -53°; C4-C6-C8-C9 178°	0.3
3	C1-N2-C4-O5 51°; N2-C4-O5-H19 78°; N2-C4-C6-O7 -176°; C4-C6-O7-H21 -47°; C4-C6-C8-C9 -68°; hydrogen bond O7-H···O5 2.18 Å	2.3
4	C1-N2-C4-O5 -172°; N2-C4-O5-H19 -73°; N2-C4-C6-O7 56°; C4-C6-O7-H21 -44°; C4-C6-C8-C9 56°; hydrogen bond O7-H···N2 2.21 Å	3.9
5	C1-N2-C4-O5 59°; N2-C4-O5-H19 -166°; N2-C4-C6-O7 -179°; C4-C6-O7-H21 72°; C4-C6-C8-C9 -44°; hydrogen bond O5-H···O7 2.23 Å	6.1